Bond lengths and angles, calculated (isolated molecules, atoms numbered as in the SMILES, hydrogens last)

CC(C)(CNN)N1CCc2nn(CN)cc21:

bond	length (Å)
C1-C2	1.531
C2-C3	1.524
C2-C4	1.544
C4-N5	1.451
N5-N6	1.429
C2-N7	1.478
N7-C8	1.489
C8-C9	1.545
C9-C10	1.493
C10:N11	1.323
N11:N12	1.348
N12-C13	1.453
C13-N14	1.439
N12:C15	1.373
C15:C16	1.378
C16-N7	1.410
C16:C10	1.397

angle	value (degrees)
C1-C2-C3	109.9
C1-C2-C4	107.9
C1-C2-N7	111.9
C3-C2-C4	109.2
C3-C2-N7	108.5
C4-C2-N7	109.4
C2-C4-N5	119.0
C4-N5-N6	116.0
C2-N7-C8	116.5
C2-N7-C16	119.0
C8-N7-C16	103.8
N7-C8-C9	106.3
C8-C9-C10	99.8
C9-C10-N11	136.9

Cc1nc(S)c2c(B(O)O)nc(N)cc2c1F:

bond	length (Å)
C1-C2	1.494
C2:N3	1.365
N3:C4	1.309
C4-S5	1.769
C4:C6	1.432
C6:C7	1.421
C7-B8	1.588
B8-O9	1.359
B8-O10	1.355
C7:N11	1.329
N11:C12	1.355
C12-N13	1.374
C12:C14	1.380
C14:C15	1.399
C15:C16	1.412
C16-F17	1.347
C16:C2	1.361
C15:C6	1.417

angle	value (degrees)
C1-C2-N3	116.4
C1-C2-C16	123.2
N3-C2-C16	120.4
C2-N3-C4	120.0
N3-C4-S5	115.8
N3-C4-C6	123.6
S5-C4-C6	120.6
C4-C6-C7	126.1
C4-C6-C15	116.8
C7-C6-C15	117.1
C6-C7-B8	129.0
C6-C7-N11	121.9
B8-C7-N11	108.9
C7-B8-O9	121.7

NC(=O)c1ccnc(O)c1:

bond	length (Å)
N1-C2	1.362
C2=O3	1.215
C2-C4	1.501
C4:C5	1.396
C5:C6	1.381
C6:N7	1.343
N7:C8	1.320
C8-O9	1.348
C8:C10	1.397
C10:C4	1.384

angle	value (degrees)
N1-C2-O3	122.7
N1-C2-C4	115.9
O3-C2-C4	121.4
C2-C4-C5	118.0
C2-C4-C10	122.9
C5-C4-C10	119.1
C4-C5-C6	118.2
C5-C6-N7	123.6
C6-N7-C8	117.2
N7-C8-O9	117.7
N7-C8-C10	124.4
O9-C8-C10	118.0
C8-C10-C4	117.5

C=CO[C@@H](/C=C/CC)CC(C)=O:

bond	length (Å)
C1=C2	1.333
C2-O3	1.357
O3-C4	1.425
C4-C5	1.502
C5=C6	1.331
C6-C7	1.496
C7-C8	1.527
C4-C9	1.521
C9-C10	1.512
C10-C11	1.506
C10=O12	1.212

angle	value (degrees)
C1-C2-O3	128.3
C2-O3-C4	117.2
O3-C4-C5	112.9
O3-C4-C9	105.2
C5-C4-C9	111.5
C4-C5-C6	124.7
C5-C6-C7	124.2
C6-C7-C8	111.9
C4-C9-C10	113.6
C9-C10-C11	116.2
C9-C10-O12	122.0
C11-C10-O12	121.9